## Effects of one substituent (calculated, isolated molecules, 298.15 K, ±2 kJ/mol)

### Bond dissociation enthalpy

substituent,molecule,product,bond dissociation enthalpy (kJ/mol)
4-methoxyphenyl,COc1ccc(COC(=O)OC[N+](=O)[O-])cc1,[CH2]c1ccc(OC)cc1 + [O]C(=O)OC[N+](=O)[O-],338
chloro,O=C(OCCl)OC[N+](=O)[O-],[O]C(=O)OC[N+](=O)[O-] + [CH2]Cl,372
H,COC(=O)OC[N+](=O)[O-],[CH3] + [O]C(=O)OC[N+](=O)[O-],382
methoxymethyl,COCCOC(=O)OC[N+](=O)[O-],[CH2]COC + [O]C(=O)OC[N+](=O)[O-],389
2-hydroxyethyl,O=C(OCCCO)OC[N+](=O)[O-],[O]C(=O)OC[N+](=O)[O-] + [CH2]CCO,395
fluoro,O=C(OCF)OC[N+](=O)[O-],[O]C(=O)OC[N+](=O)[O-] + [CH2]F,405

substituent,molecule,product,bond dissociation enthalpy (kJ/mol)
phenyl,NC(=O)c1ccc2cc(-c3ccccc3)oc2c1,NC(=O)c1ccc2[c]c(-c3ccccc3)oc2c1 + [H],502
isopropyl,CC(C)c1cc2ccc(C(N)=O)cc2o1,CC(C)c1[c]c2ccc(C(N)=O)cc2o1 + [H],502
dimethylamino,CN(C)c1cc2ccc(C(N)=O)cc2o1,CN(C)c1[c]c2ccc(C(N)=O)cc2o1 + [H],505
methylthio,CSc1cc2ccc(C(N)=O)cc2o1,CSc1[c]c2ccc(C(N)=O)cc2o1 + [H],505
ethynyl,C#Cc1cc2ccc(C(N)=O)cc2o1,C#Cc1[c]c2ccc(C(N)=O)cc2o1 + [H],506
bromo,NC(=O)c1ccc2cc(Br)oc2c1,NC(=O)c1ccc2[c]c(Br)oc2c1 + [H],508
chloro,NC(=O)c1ccc2cc(Cl)oc2c1,NC(=O)c1ccc2[c]c(Cl)oc2c1 + [H],509
hydroxy,NC(=O)c1ccc2cc(O)oc2c1,NC(=O)c1ccc2[c]c(O)oc2c1 + [H],511

### Deprotonation enthalpy

substituent,molecule,product,deprotonation enthalpy (kJ/mol)
formyl,O=CC(C(=O)O)C(=O)O,O=C[C-](C(=O)O)C(=O)O,1259
nitro,O=C(O)C(C(=O)O)[N+](=O)[O-],O=C(O)[C-](C(=O)O)[N+](=O)[O-],1268
4-nitrophenyl,O=C(O)C(C(=O)O)c1ccc([N+](=O)[O-])cc1,O=C(O)[C-](C(=O)O)c1ccc([N+](=O)[O-])cc1,1315
4-pyridyl,O=C(O)C(C(=O)O)c1ccncc1,O=C(O)[C-](C(=O)O)c1ccncc1,1336
acetoxy,CC(=O)OC(C(=O)O)C(=O)O,CC(=O)O[C-](C(=O)O)C(=O)O,1374
propargyl,C#CCC(C(=O)O)C(=O)O,C#CC[C-](C(=O)O)C(=O)O,1376
2-hydroxyethyl,O=C(O)C(CCO)C(=O)O,O=C(O)[C-](CCO)C(=O)O,1380
aminomethyl,NCC(C(=O)O)C(=O)O,NC[C-](C(=O)O)C(=O)O,1397